Deprotonation enthalpies of CC(=O)OCC(C)Cl (calculated, isolated molecules, 298.15 K, ±0.5 kcal/mol)

| ion formed | atom | deprotonation enthalpy (kcal/mol) |
| --- | --- | --- |
| [CH2-]C(=O)OCC(C)Cl | C | 364.4 |